Calculated enthalpies of isomers of C14H26N2S2 (isolated molecules, 298.15 K, from a machine-learned potential, ±0.3 kcal/mol)

isomer: enthalpy above the lowest of these (kcal/mol)
- C1CC[C@H]2CNCC[C@H]3SCCCS[C@@]23CNC1: 5.2
- C1CC[C@H]2CNCC[C@H]3SCCCS[C@]23CNC1: 2.0
- C1CC[C@H]2CNCC[C@@H]3SCCCS[C@@]23CNC1: 1.0
- C1CC[C@H]2CNCC[C@@H]3SCCCS[C@]23CNC1: 0.0